**Reaction enthalpies from bond strengths, calculated (isolated molecules, 298.15 K, bond dissociation enthalpies in kJ/mol, machine-learned potential, ±2 kJ/mol)**

NC=CC=Nc1ccc(Cl)cc1 + ammonia (N) -> Nc1ccc(Cl)cc1 + N=CC=CN; broken C-N in NC=CC=Nc1ccc(Cl)cc1 397, N-H in ammonia (N) 449; formed C-N in Nc1ccc(Cl)cc1 437, N-H in N=CC=CN 387; ΔH 846 - 824 = 22 kJ/mol

CCCC(=O)OO + ammonia (N) -> methylamine (CN) + CCC(=O)OO; broken C-C in CCCC(=O)OO 379, N-H in ammonia (N) 449; formed C-N in methylamine (CN) 352, C-H in CCC(=O)OO 428; ΔH 828 - 780 = 48 kJ/mol